## Bond lengths and angles (calculated, isolated molecules, atoms numbered as in the SMILES, hydrogens last)

### O=C(O)C/C(=N/O)c1cccs1

bond: length (Å)
- O1=C2: 1.203
- C2-O3: 1.344
- C2-C4: 1.509
- C4-C5: 1.505
- C5=N6: 1.286
- N6-O7: 1.395
- C5-C8: 1.456
- C8:C9: 1.381
- C9:C10: 1.412
- C10:C11: 1.368
- C11:S12: 1.703
- S12:C8: 1.728

angle: value (degrees)
- O1-C2-O3: 123.0
- O1-C2-C4: 125.0
- O3-C2-C4: 112.0
- C2-C4-C5: 113.7
- C4-C5-N6: 113.7
- C4-C5-C8: 118.1
- N6-C5-C8: 128.2
- C5-N6-O7: 111.9
- C5-C8-C9: 124.2
- C5-C8-S12: 125.4
- C9-C8-S12: 110.4
- C8-C9-C10: 113.2
- C9-C10-C11: 112.0
- C10-C11-S12: 112.5

### ClC[C@H]1CCC=C[C@@H]1[C@H]1CO1

bond: length (Å)
- Cl1-C2: 1.792
- C2-C3: 1.518
- C3-C4: 1.524
- C4-C5: 1.522
- C5-C6: 1.499
- C6=C7: 1.334
- C7-C8: 1.508
- C8-C9: 1.507
- C9-C10: 1.461
- C10-O11: 1.432
- C8-C3: 1.535
- O11-C9: 1.431

angle: value (degrees)
- Cl1-C2-C3: 111.4
- C2-C3-C4: 112.2
- C2-C3-C8: 110.1
- C4-C3-C8: 109.9
- C3-C4-C5: 110.8
- C4-C5-C6: 111.3
- C5-C6-C7: 123.1
- C6-C7-C8: 124.0
- C7-C8-C9: 108.9
- C7-C8-C3: 111.1
- C9-C8-C3: 111.8
- C8-C9-C10: 121.3
- C8-C9-O11: 117.1
- C10-C9-O11: 59.3

### ClC[C@H]1CCC=C[C@@H]1[C@@H]1CO1

bond: length (Å)
- Cl1-C2: 1.793
- C2-C3: 1.519
- C3-C4: 1.525
- C4-C5: 1.523
- C5-C6: 1.500
- C6=C7: 1.334
- C7-C8: 1.506
- C8-C9: 1.507
- C9-C10: 1.463
- C10-O11: 1.431
- C8-C3: 1.530
- O11-C9: 1.428

angle: value (degrees)
- Cl1-C2-C3: 112.7
- C2-C3-C4: 112.6
- C2-C3-C8: 113.1
- C4-C3-C8: 110.2
- C3-C4-C5: 110.8
- C4-C5-C6: 111.5
- C5-C6-C7: 123.2
- C6-C7-C8: 123.9
- C7-C8-C9: 109.6
- C7-C8-C3: 111.1
- C9-C8-C3: 111.3
- C8-C9-C10: 121.9
- C8-C9-O11: 115.7
- C10-C9-O11: 59.3

### N[C@H]1CC[C@H]2[C@H](Cc3ncno3)[C@@H]2C1

bond: length (Å)
- N1-C2: 1.463
- C2-C3: 1.550
- C3-C4: 1.566
- C4-C5: 1.507
- C5-C6: 1.505
- C6-C7: 1.512
- C7-C8: 1.484
- C8:N9: 1.297
- N9:C10: 1.374
- C10:N11: 1.300
- N11:O12: 1.402
- C6-C13: 1.507
- C13-C14: 1.505
- C14-C2: 1.566
- C13-C5: 1.505
- O12:C8: 1.338

angle: value (degrees)
- N1-C2-C3: 107.9
- N1-C2-C14: 109.0
- C3-C2-C14: 113.9
- C2-C3-C4: 115.1
- C3-C4-C5: 104.1
- C4-C5-C6: 139.6
- C4-C5-C13: 109.0
- C6-C5-C13: 60.1
- C5-C6-C7: 116.6
- C5-C6-C13: 59.9
- C7-C6-C13: 122.1
- C6-C7-C8: 111.3
- C7-C8-N9: 128.7
- C7-C8-O12: 117.7

### O=C=C/C=C/c1ccco1

bond: length (Å)
- O1=C2: 1.160
- C2=C3: 1.322
- C3-C4: 1.450
- C4=C5: 1.344
- C5-C6: 1.440
- C6:C7: 1.364
- C7:C8: 1.430
- C8:C9: 1.354
- C9:O10: 1.361
- O10:C6: 1.364

angle: value (degrees)
- O1-C2-C3: 179.9
- C2-C3-C4: 122.4
- C3-C4-C5: 123.3
- C4-C5-C6: 124.1
- C5-C6-C7: 131.9
- C5-C6-O10: 118.3
- C7-C6-O10: 109.8
- C6-C7-C8: 106.5
- C7-C8-C9: 106.0
- C8-C9-O10: 110.7
- C9-O10-C6: 107.0

### CC(C)(C)c1cc(/N=N/c2ncnc3c2CCCCC3)ccn1

bond: length (Å)
- C1-C2: 1.525
- C2-C3: 1.531
- C2-C4: 1.531
- C2-C5: 1.521
- C5:C6: 1.396
- C6:C7: 1.388
- C7-N8: 1.428
- N8=N9: 1.248
- N9-C10: 1.430
- C10:N11: 1.331
- N11:C12: 1.327
- C12:N13: 1.333
- N13:C14: 1.337
- C14:C15: 1.401
- C15-C16: 1.503
- C16-C17: 1.533
- C17-C18: 1.525
- C18-C19: 1.524
- C19-C20: 1.533
- C7:C21: 1.390
- C21:C22: 1.386
- C22:N23: 1.336
- N23:C5: 1.340
- C15:C10: 1.392
- C20-C14: 1.500

angle: value (degrees)
- C1-C2-C3: 109.2
- C1-C2-C4: 109.2
- C1-C2-C5: 112.2
- C3-C2-C4: 109.3
- C3-C2-C5: 108.5
- C4-C2-C5: 108.5
- C2-C5-C6: 123.1
- C2-C5-N23: 115.5
- C6-C5-N23: 121.4
- C5-C6-C7: 119.1
- C6-C7-N8: 115.7
- C6-C7-C21: 119.7
- N8-C7-C21: 124.6
- C7-N8-N9: 113.3